**Calculated isomers (isolated molecules, 298.15 K)**

C10H10O2S (±2 kJ/mol):

{"isomer": "C#Cc1cccc(CS(C)(=O)=O)c1", "relative_enthalpy_kj_per_mol": 191.7}
{"isomer": "CC(=O)Oc1cccc(/C=C\\S)c1", "relative_enthalpy_kj_per_mol": 37.0}
{"isomer": "CC(=O)O/C=C\\c1cccc(S)c1", "relative_enthalpy_kj_per_mol": 33.9}
{"isomer": "O=C(O)C/C=C/c1cccc(S)c1", "relative_enthalpy_kj_per_mol": 2.9}
{"isomer": "O=C(O)Cc1cccc(/C=C\\S)c1", "relative_enthalpy_kj_per_mol": 0.0}

C13H25FNPS (±1.1 kJ/mol):

{"isomer": "CN[C@H]1S[C@@]2(P(C)C)CCC[C@H](C)[C@@H]2C[C@@H]1F", "relative_enthalpy_kj_per_mol": 22.0}
{"isomer": "CN[C@H]1S[C@@]2(P(C)C)CCC[C@H](C)[C@H]2C[C@H]1F", "relative_enthalpy_kj_per_mol": 14.8}
{"isomer": "CN[C@H]1S[C@]2(P(C)C)CCC[C@H](C)[C@H]2C[C@H]1F", "relative_enthalpy_kj_per_mol": 11.9}
{"isomer": "CN[C@H]1S[C@]2(P(C)C)CCC[C@H](C)[C@@H]2C[C@@H]1F", "relative_enthalpy_kj_per_mol": 0.0}

C6H10O4S (±2 kJ/mol):

{"isomer": "CO[C@H]1C(=O)OC[C@@H]1[S@@](C)=O", "relative_enthalpy_kj_per_mol": 117.0}
{"isomer": "COC(=O)[C@H]1C[C@@H]1S(C)(=O)=O", "relative_enthalpy_kj_per_mol": 84.4}
{"isomer": "CC(=O)O[C@H]1C[C@@H]1S(C)(=O)=O", "relative_enthalpy_kj_per_mol": 82.5}
{"isomer": "C=C[C@H](OC(C)=O)S(C)(=O)=O", "relative_enthalpy_kj_per_mol": 71.1}
{"isomer": "C[S@](=O)[C@@H]1COC(=O)[C@H]1CO", "relative_enthalpy_kj_per_mol": 65.5}
{"isomer": "CS(=O)(=O)[C@H]1C[C@@H]1CC(=O)O", "relative_enthalpy_kj_per_mol": 39.7}
{"isomer": "CS(=O)(=O)[C@H]1CC[C@@H]1C(=O)O", "relative_enthalpy_kj_per_mol": 33.3}
{"isomer": "C[C@H]1COC(=O)[C@@H]1S(C)(=O)=O", "relative_enthalpy_kj_per_mol": 0.0}

C8H9NO2S (±2 kJ/mol):

{"isomer": "CO[C@H]1NC(=O)[C@@H]1c1cccs1", "relative_enthalpy_kj_per_mol": 128.4}
{"isomer": "CO[C@](O)(CC#N)c1cccs1", "relative_enthalpy_kj_per_mol": 111.4}
{"isomer": "O=C(Cc1ccncc1)SCO", "relative_enthalpy_kj_per_mol": 60.5}
{"isomer": "COC(=O)c1cncc(SC)c1", "relative_enthalpy_kj_per_mol": 46.0}
{"isomer": "NC(=O)c1cccc(OCS)c1", "relative_enthalpy_kj_per_mol": 25.3}
{"isomer": "O=C(NCS)c1cccc(O)c1", "relative_enthalpy_kj_per_mol": 0.0}

C5H9NO2 (±1.5 kJ/mol):

{"isomer": "CO[C@H]1C[C@H]1/C=N\\O", "relative_enthalpy_kj_per_mol": 290.6}
{"isomer": "CC(=O)[C@H]1C[N@]1CO", "relative_enthalpy_kj_per_mol": 127.9}
{"isomer": "COCC1=NCCO1", "relative_enthalpy_kj_per_mol": 101.9}
{"isomer": "O=CC/N=C/CCO", "relative_enthalpy_kj_per_mol": 96.2}
{"isomer": "C1N[C@H]2COC[C@H]2O1", "relative_enthalpy_kj_per_mol": 84.5}
{"isomer": "NC[C@H](O)/C=C/C=O", "relative_enthalpy_kj_per_mol": 80.9}
{"isomer": "CO[C@H]1CNC(=O)C1", "relative_enthalpy_kj_per_mol": 0.4}
{"isomer": "NC(=O)/C=C\\CCO", "relative_enthalpy_kj_per_mol": 0.0}

C14H18N2O3S (±1.3 kJ/mol):

{"isomer": "CCOC/C(=C/c1nc(N)co1)c1ccc(CCO)s1", "relative_enthalpy_kj_per_mol": 7.5}
{"isomer": "CCOC/C(=C\\c1nc(N)co1)c1ccc(CCO)s1", "relative_enthalpy_kj_per_mol": 0.0}

C9H16OSi (±2 kJ/mol):

{"isomer": "C=C/C=C(\\C(=O)[SiH3])C(C)(C)C", "relative_enthalpy_kj_per_mol": 70.4}
{"isomer": "O=C1[C@@H](C2CCC2)CC[C@H]1[SiH3]", "relative_enthalpy_kj_per_mol": 0.0}

C8H14OS (±0.8 kJ/mol):

{"isomer": "CC[C@H]1CCC(=O)[C@H](S)C1", "relative_enthalpy_kj_per_mol": 0.6}
{"isomer": "CC[C@H]1CCC(=O)[C@@H](S)C1", "relative_enthalpy_kj_per_mol": 0.0}